Computed tautomeric equilibria (gas phase, 298.15 K, ±0.5 kcal/mol)

tautomer A	tautomer B	ΔH (A to B) (kcal/mol)	ΔG (A to B) (kcal/mol)
NCC1CC(C(F)(F)F)OC1=O	NCC1=C(O)OC(C(F)(F)F)C1	21.1	21.3
NCC1CC(C(N)=O)C(=O)O1	NCC1CC(=C(N)O)C(=O)O1	10.6	10.9
NCC1CC(C(N)=O)C(=O)O1	N=C(O)C1CC(CN)OC1=O	13.0	13.3
NCC1CC(C(N)=O)C(=O)O1	NCC1CC(C(N)=O)=C(O)O1	12.6	12.4
NCC1CC(C(N)=O)C(=O)O1	N=C(O)C1=C(O)OC(CN)C1	27.3	27.7